# Geometry, computed (gas phase, Å, at the energy minimum)

47
C13H27N3O2S2
H 2.11 3.44 -0.12
C -0.42 1.03 -2.83
H -1.37 1.53 -2.99
C -0.29 -2.17 -0.89
H -0.83 4.10 3.62
H -2.74 -3.50 0.17
H -1.09 1.86 -0.54
C -0.58 0.10 -1.59
H 0.39 3.79 -0.39
C 0.95 1.83 -1.08
C 0.71 2.43 1.24
H -0.18 0.48 -3.73
H -0.82 -1.78 -0.01
N 0.72 -3.13 -0.54
H 1.81 1.16 -0.99
H -0.23 -3.73 1.27
H 1.66 -2.25 -2.59
S -1.62 -2.98 -1.91
H 1.80 0.82 3.41
H 0.29 2.95 -2.65
H 1.57 2.32 1.90
S 1.22 -0.32 1.35
H -0.19 2.44 3.75
H -1.61 -0.25 -1.57
C -2.97 -2.92 -0.72
C -0.27 1.13 -0.51
H -3.21 -1.89 -0.44
H 1.95 -0.94 3.49
H 1.08 -4.77 0.69
H -3.84 -3.36 -1.21
H -0.48 -4.78 -0.13
C 1.11 3.00 -0.14
H 0.32 -1.68 -3.59
C 1.33 -0.12 3.13
N 0.33 -1.05 -1.55
H 0.34 -0.19 3.58
H 0.92 3.81 3.50
H -1.48 1.71 1.89
O -0.23 3.31 1.85
O -1.11 0.83 1.77
C 0.04 1.01 0.98
C 1.01 -1.40 -2.79
H 1.63 -0.57 -3.12
N 0.65 2.02 -2.50
C 0.24 -4.15 0.38
C -0.06 3.41 3.26
H 1.47 -2.60 -0.10
SMILES: CN[C@H](SC)N(C)[C@@H]1CN[C@H]2C[C@@H](OC)[C@](O)(SC)[C@@H]21